Bonds broken and formed, computed (gas phase, 298.15 K, bond dissociation enthalpies in kJ/mol, from a machine-learned potential, ±2 kJ/mol)

CCOc1ccco1 + O → Oc1ccco1 + CCO; broken C-O in CCOc1ccco1 457.4, O-H in O 496.4; formed C-O in Oc1ccco1 493.6, O-H in CCO 438.5; ΔH 953.8 - 932.1 = 21.7 kJ/mol